## Heats of reaction, computed (gas phase, 298.15 K, machine-learned potential, ±0.8 kcal/mol)

| reaction | type | reaction enthalpy (kcal/mol) | ΔG (kcal/mol) |
| --- | --- | --- | --- |
| CC(=O)Nc1coc(C(C)(C)C)n1 + ClCl (chlorine) ⇌ CC(=O)Nc1coc(C(C)(C)CCl)n1 + Cl (hydrogen chloride) | chlorination of a saturated carbon | -27.9 | -27.2 |
| CC(=O)Nc1coc(C(C)(C)C)n1 + O[N+](=O)[O-] (nitric acid) ⇌ CC(=O)Nc1nc(C(C)(C)C)oc1[N+](=O)[O-] + O (water) | nitration of the aromatic ring with nitric acid | -23.4 | -21.2 |
| CC(=O)Nc1coc(C(C)(C)C)n1 + ClCl (chlorine) ⇌ CC(C)(C)c1nc(NC(=O)CCl)co1 + Cl (hydrogen chloride) | chlorination of a saturated carbon | -26.4 | -25.3 |
| CC(=O)Nc1coc(C(C)(C)C)n1 + C (methane) ⇌ CC (ethane) + CC(C)(C)c1nc(NC=O)co1 | exchange of groups with methane | 9.0 | 8.8 |
| CC(=O)OC(O)C(=O)OC[N+](=O)[O-] + 3 [H][H] (hydrogen) ⇌ CC(=O)OC(O)C(=O)OCN + 2 O (water) | reduction of the nitro group with hydrogen | -112.5 | -110.0 |
| CC(=O)OC(O)C(=O)OC[N+](=O)[O-] + C (methane) ⇌ CC(=O)OC(C)O + O=COC[N+](=O)[O-] | exchange of groups with methane | 0.9 | -1.9 |
| CC(=O)OC(O)C(=O)OC[N+](=O)[O-] + ClCl (chlorine) ⇌ CC(=O)OC(O)(Cl)C(=O)OC[N+](=O)[O-] + Cl (hydrogen chloride) | chlorination of a saturated carbon | -27.1 | -26.4 |
| CC(=O)OC(O)C(=O)OC[N+](=O)[O-] + O (water) ⇌ CC(=O)O (acetic acid) + O=C(OC[N+](=O)[O-])C(O)O | hydrolysis of the C(=O)-O bond | 1.8 | -0.5 |
| C=CC(OC=CBr)C(C)(C)C + Cl (hydrogen chloride) ⇌ C=CC(OC=CCl)C(C)(C)C + Br (hydrogen bromide) | exchange of bromine for chlorine | 1.8 | 1.2 |
| C=CC(OC=CBr)C(C)(C)C + ClCl (chlorine) ⇌ C=CC(Cl)(OC=CBr)C(C)(C)C + Cl (hydrogen chloride) | chlorination of a saturated carbon | -30.7 | -29.8 |
| C=CC(OC=CBr)C(C)(C)C + Cl (hydrogen chloride) ⇌ CC(Cl)C(OC=CBr)C(C)(C)C | addition of hydrogen chloride to the C=C bond | -14.5 | -3.4 |
| C=CC(OC=CBr)C(C)(C)C + BrBr (bromine) ⇌ CC(C)(C)C(OC=CBr)C(Br)CBr | addition of bromine to the C=C bond | -25.4 | -13.3 |
| CC(=O)CC=CC(=O)CC1CC1 + BrBr (bromine) ⇌ CC(=O)CC(Br)C(Br)C(=O)CC1CC1 | addition of bromine to the C=C bond | -26.2 | -13.9 |
| CC(=O)CC=CC(=O)CC1CC1 + ClCl (chlorine) ⇌ CC(=O)CC=CC(=O)CC1(Cl)CC1 + Cl (hydrogen chloride) | chlorination of a saturated carbon | -28.5 | -27.2 |
| CC(=O)CC=CC(=O)CC1CC1 + [H][H] (hydrogen) ⇌ CC(=O)CCCC(=O)CC1CC1 | hydrogenation of the C=C bond | -29.1 | -19.7 |
| CC(=O)CC=CC(=O)CC1CC1 + Br (hydrogen bromide) ⇌ CC(=O)CCC(Br)C(=O)CC1CC1 | addition of hydrogen bromide to the C=C bond | -14.7 | -3.5 |
| Cc1cn(C(C)C)nn1 + C (methane) ⇌ CC (ethane) + CCn1cc(C)nn1 | exchange of groups with methane | 5.5 | 4.4 |
| Cc1cn(C(C)C)nn1 + ClCl (chlorine) ⇌ Cc1cn(C(C)(C)Cl)nn1 + Cl (hydrogen chloride) | chlorination of a saturated carbon | -29.4 | -28.3 |
| Cc1cn(C(C)C)nn1 + ClCl (chlorine) ⇌ Cc1cn(C(C)CCl)nn1 + Cl (hydrogen chloride) | chlorination of a saturated carbon | -27.5 | -26.9 |
| Cc1cn(C(C)C)nn1 + ClCl (chlorine) ⇌ Cc1nnn(C(C)C)c1Cl + Cl (hydrogen chloride) | chlorination of the aromatic ring | -26.1 | -25.5 |
| CC(=O)c1cc(C2CC2)[nH]n1 + [H][H] (hydrogen) ⇌ CC(O)c1cc(C2CC2)[nH]n1 | hydrogenation of the C=O bond | -11.9 | -2.7 |
| CC(=O)c1cc(C2CC2)[nH]n1 + O[N+](=O)[O-] (nitric acid) ⇌ CC(=O)c1n[nH]c(C2CC2)c1[N+](=O)[O-] + O (water) | nitration of the aromatic ring with nitric acid | -22.1 | -20.4 |
| CC(=O)c1cc(C2CC2)[nH]n1 + ClCl (chlorine) ⇌ CC(=O)c1cc(C2(Cl)CC2)[nH]n1 + Cl (hydrogen chloride) | chlorination of a saturated carbon | -28.6 | -27.6 |
| CC(=O)c1cc(C2CC2)[nH]n1 + ClCl (chlorine) ⇌ CC(=O)c1cc(C2CC2Cl)[nH]n1 + Cl (hydrogen chloride) | chlorination of a saturated carbon | -27.7 | -27.1 |
| OCCC(Br)CCc1ccc(F)cc1 ⇌ C=CC(Br)CCc1ccc(F)cc1 + O (water) | loss of water | 8.8 | -2.5 |
| OCCC(Br)CCc1ccc(F)cc1 + Cl (hydrogen chloride) ⇌ OCCC(Cl)CCc1ccc(F)cc1 + Br (hydrogen bromide) | exchange of bromine for chlorine | 1.9 | 1.7 |
| OCCC(Br)CCc1ccc(F)cc1 ⇌ OCC=CCCc1ccc(F)cc1 + Br (hydrogen bromide) | loss of hydrogen bromide | 19.0 | 7.3 |
| OCCC(Br)CCc1ccc(F)cc1 + ClCl (chlorine) ⇌ OCCC(Br)CCc1ccc(F)cc1Cl + Cl (hydrogen chloride) | chlorination of the aromatic ring | -29.5 | -29.0 |
| CC(C)C1CCCC(c2ccccc2)N1 + ClCl (chlorine) ⇌ CC(C)C1CCCC(c2cccc(Cl)c2)N1 + Cl (hydrogen chloride) | chlorination of the aromatic ring | -27.9 | -27.1 |
| CC(C)C1CCCC(c2ccccc2)N1 + ClCl (chlorine) ⇌ CC(C)C1NC(c2ccccc2)CCC1Cl + Cl (hydrogen chloride) | chlorination of a saturated carbon | -30.9 | -29.7 |
| CC(C)C1CCCC(c2ccccc2)N1 + ClCl (chlorine) ⇌ CC(C)C1CCCC(c2ccc(Cl)cc2)N1 + Cl (hydrogen chloride) | chlorination of the aromatic ring | -29.7 | -29.0 |
| CC(C)C1CCCC(c2ccccc2)N1 + C (methane) ⇌ CC (ethane) + CCC1CCCC(c2ccccc2)N1 | exchange of groups with methane | 3.2 | 2.0 |